## Conformers, computed (gas phase, atoms numbered as in the SMILES, hydrogens last, machine-learned potential, ±0.1 kcal/mol)

### C#CN1C[C@@H](C)CC1=O

conformer  shape                    energy above the lowest (kcal/mol)
1          differs in other angles  0.00
2          differs in other angles  0.12

18
C#CN1C[C@@H](C)CC1=O conformer 1, 0.00 kcal/mol
C -1.329 2.289 -2.685
C -0.867 1.684 -1.751
N -0.372 0.982 -0.717
C -0.516 -0.466 -0.600
C -0.089 -0.736 0.846
C 0.432 -2.142 1.066
C 0.925 0.374 1.117
C 0.486 1.525 0.235
O 0.804 2.684 0.302
H -1.730 2.838 -3.498
H 0.143 -0.972 -1.312
H -1.543 -0.761 -0.804
H -0.959 -0.563 1.483
H 0.719 -2.291 2.106
H -0.324 -2.887 0.817
H 1.308 -2.327 0.444
H 1.927 0.078 0.796
H 0.983 0.691 2.155

18
C#CN1C[C@@H](C)CC1=O conformer 2, 0.12 kcal/mol
C 1.143 -0.713 -3.313
C 0.613 -0.523 -2.249
N 0.050 -0.324 -1.044
C 0.537 -0.966 0.174
C -0.174 -0.178 1.282
C 0.647 1.030 1.709
C -1.481 0.250 0.611
C -1.136 0.377 -0.860
O -1.749 0.948 -1.725
H 1.596 -0.869 -4.259
H 0.266 -2.024 0.177
H 1.621 -0.882 0.230
H -0.358 -0.822 2.141
H 1.603 0.725 2.134
H 0.849 1.679 0.854
H 0.114 1.616 2.455
H -1.883 1.188 0.985
H -2.257 -0.512 0.699

### CSCNS(=O)(=O)c1cccc(C=O)c1

conformer  shape                                                                                          energy above the lowest (kcal/mol)
1          C1-S2-C3-N4 -67°; S2-C3-N4-S5 165°; C3-N4-S5-O6 178°; N4-S5-C8-C9 88°; C11-C12-C13-O14 -1°     0.00
2          C1-S2-C3-N4 67°; S2-C3-N4-S5 -160°; C3-N4-S5-O6 49°; N4-S5-C8-C9 88°; C11-C12-C13-O14 -1°      0.01
3          C1-S2-C3-N4 -67°; S2-C3-N4-S5 162°; C3-N4-S5-O6 180°; N4-S5-C8-C9 95°; C11-C12-C13-O14 -178°   0.30
4          C1-S2-C3-N4 67°; S2-C3-N4-S5 -160°; C3-N4-S5-O6 -177°; N4-S5-C8-C9 97°; C11-C12-C13-O14 -177°  0.45
5          C1-S2-C3-N4 66°; S2-C3-N4-S5 -155°; C3-N4-S5-O6 -29°; N4-S5-C8-C9 79°; C11-C12-C13-O14 -177°   1.28

### NS(=O)(=O)[C@@H]1CS[C@@H]2NCC[C@@H]2C1

conformer  shape                                                                                            energy above the lowest (kcal/mol)
1          H14-N1-S2-O3 0°; N1-S2-C5-C6 -62°; S2 on C5 equatorial; N9 on C8 axial; C11 on C12 equatorial    0.00
2          H14-N1-S2-O3 -6°; N1-S2-C5-C6 -174°; S2 on C5 equatorial; N9 on C8 axial; C11 on C12 equatorial  0.22
3          H14-N1-S2-O3 -135°; N1-S2-C5-C6 67°                                                              1.80
4          H14-N1-S2-O3 4°; N1-S2-C5-C6 -56°                                                                1.88
5          H14-N1-S2-O3 -4°; N1-S2-C5-C6 -172°                                                              2.06

### NS(=O)(=O)[C@@H]1CS[C@@H]2NCC[C@H]2C1

conformer  shape                                                                                             energy above the lowest (kcal/mol)
1          H14-N1-S2-O3 34°; N1-S2-C5-C6 79°; S2 on C5 axial; N9 on C8 equatorial; C11 on C12 equatorial     0.00
2          H14-N1-S2-O3 -12°; N1-S2-C5-C6 -158°; S2 on C5 axial; N9 on C8 equatorial; C11 on C12 equatorial  1.37
3          H14-N1-S2-O3 -7°; N1-S2-C5-C6 -46°; S2 on C5 axial; N9 on C8 equatorial; C11 on C12 equatorial    1.67
4          H14-N1-S2-O3 8°; N1-S2-C5-C6 -63°                                                                 1.74
5          H14-N1-S2-O3 -130°; N1-S2-C5-C6 -52°; S2 on C5 axial; N9 on C8 equatorial; C11 on C12 equatorial  2.00

### NS(=O)(=O)[C@@H]1CS[C@H]2NCC[C@@H]2C1

conformer  shape                                                                                                   energy above the lowest (kcal/mol)
1          H14-N1-S2-O3 132°; N1-S2-C5-C6 -61°; S2 on C5 equatorial; N9 on C8 equatorial; C11 on C12 equatorial    0.00
2          H14-N1-S2-O3 3°; N1-S2-C5-C6 65°; S2 on C5 equatorial; N9 on C8 equatorial; C11 on C12 equatorial       0.17
3          H14-N1-S2-O3 -131°; N1-S2-C5-C6 -172°; S2 on C5 equatorial; N9 on C8 equatorial; C11 on C12 equatorial  0.23
4          H14-N1-S2-O3 6°; N1-S2-C5-C6 -61°; S2 on C5 equatorial; N9 on C8 equatorial; C11 on C12 equatorial      0.89
5          H14-N1-S2-O3 24°; N1-S2-C5-C6 77°                                                                       4.95

### NS(=O)(=O)[C@@H]1CS[C@H]2NCC[C@H]2C1

conformer  shape                                                                                            energy above the lowest (kcal/mol)
1          H14-N1-S2-O3 132°; N1-S2-C5-C6 -62°; S2 on C5 equatorial; N9 on C8 equatorial; C11 on C12 axial  0.00
2          H14-N1-S2-O3 -5°; N1-S2-C5-C6 63°; S2 on C5 equatorial; N9 on C8 equatorial; C11 on C12 axial    0.07
3          H14-N1-S2-O3 3°; N1-S2-C5-C6 -174°; S2 on C5 equatorial; N9 on C8 equatorial; C11 on C12 axial   0.18
4          H14-N1-S2-O3 131°; N1-S2-C5-C6 -62°; S2 on C5 equatorial; N9 on C8 equatorial; C11 on C12 axial  1.60
5          H14-N1-S2-O3 3°; N1-S2-C5-C6 -175°; S2 on C5 equatorial; N9 on C8 equatorial; C11 on C12 axial   1.88